Calculated conformers (isolated molecules, atoms numbered as in the SMILES, hydrogens last, ±0.1 kcal/mol):

O=C(CCF)C(=O)CC1CC1:

conformer: shape | ΔE (kcal/mol)
1: O1-C2-C3-C4 -122°; C2-C3-C4-F5 59°; O1-C2-C6-O7 -155°; C2-C6-C8-C9 81°; C6-C8-C9-C10 -154° | 0.00
2: O1-C2-C3-C4 -21°; C2-C3-C4-F5 -70°; O1-C2-C6-O7 -161°; C2-C6-C8-C9 83°; C6-C8-C9-C10 -154° | 0.05
3: O1-C2-C3-C4 0°; C2-C3-C4-F5 179°; O1-C2-C6-O7 174°; C2-C6-C8-C9 -72°; C6-C8-C9-C10 -143° | 0.32
4: O1-C2-C3-C4 2°; C2-C3-C4-F5 -180°; O1-C2-C6-O7 180°; C2-C6-C8-C9 176°; C6-C8-C9-C10 -157° | 0.39
5: O1-C2-C3-C4 18°; C2-C3-C4-F5 71°; O1-C2-C6-O7 174°; C2-C6-C8-C9 -174°; C6-C8-C9-C10 157° | 0.42

C#Cc1c[nH]c2cc(O)ccc12:

1: C7-C8-O9-H17 179° | 0.00
2: C7-C8-O9-H17 0° | 0.40

NCc1ccc2cc(S)oc2c1:

1: H13-N1-C2-C3 67°; N1-C2-C3-C4 -148°; C7-C8-S9-H20 125° | 0.00
2: H13-N1-C2-C3 178°; N1-C2-C3-C4 -46°; C7-C8-S9-H20 -121° | 0.13
3: H13-N1-C2-C3 59°; N1-C2-C3-C4 89°; C7-C8-S9-H20 -178° | 1.03
4: H13-N1-C2-C3 58°; N1-C2-C3-C4 88°; C7-C8-S9-H20 1° | 1.26
5: H13-N1-C2-C3 -177°; N1-C2-C3-C4 47°; C7-C8-S9-H20 1° | 1.31

O=C(Cl)Cc1cccs1:

1: O1-C2-C4-C5 -3°; C2-C4-C5-C6 -93° | 0.00
2: O1-C2-C4-C5 110°; C2-C4-C5-C6 99° | 0.04
3: O1-C2-C4-C5 -108°; C2-C4-C5-C6 72° | 0.15

C/C=C/OCc1ccc(Cl)cc1:

1: C2-C3-O4-C5 -2°; C3-O4-C5-C6 74°; O4-C5-C6-C7 33° | 0.00
2: C2-C3-O4-C5 0°; C3-O4-C5-C6 180°; O4-C5-C6-C7 89° | 0.18
3: C2-C3-O4-C5 -175°; C3-O4-C5-C6 67°; O4-C5-C6-C7 42° | 1.40
4: C2-C3-O4-C5 167°; C3-O4-C5-C6 68°; O4-C5-C6-C7 -140° | 1.46
5: C2-C3-O4-C5 155°; C3-O4-C5-C6 169°; O4-C5-C6-C7 146° | 2.00

C/C=C\OCc1ccc(Cl)cc1:

1: C2-C3-O4-C5 170°; C3-O4-C5-C6 -70°; O4-C5-C6-C7 152° | 0.00
2: C2-C3-O4-C5 -171°; C3-O4-C5-C6 69°; O4-C5-C6-C7 29° | 0.02
3: C2-C3-O4-C5 169°; C3-O4-C5-C6 -68°; O4-C5-C6-C7 138° | 0.10
4: C2-C3-O4-C5 176°; C3-O4-C5-C6 67°; O4-C5-C6-C7 38° | 0.15
5: C2-C3-O4-C5 165°; C3-O4-C5-C6 174°; O4-C5-C6-C7 134° | 0.77